## Conformers, calculated (isolated molecules, atoms numbered as in the SMILES, hydrogens last, ±0.4 kJ/mol)

### CC(C)CCCC(F)F

| conformer | shape | energy above the lowest (kJ/mol) |
| --- | --- | --- |
| 1 | C1-C2-C4-C5 -62°; C2-C4-C5-C6 -176°; C4-C5-C6-C7 179°; C5-C6-C7-F8 -178° | 0.00 |
| 2 | C1-C2-C4-C5 -58°; C2-C4-C5-C6 -60°; C4-C5-C6-C7 -175°; C5-C6-C7-F8 -65° | 0.95 |
| 3 | C1-C2-C4-C5 -174°; C2-C4-C5-C6 173°; C4-C5-C6-C7 65°; C5-C6-C7-F8 177° | 1.95 |
| 4 | C1-C2-C4-C5 -180°; C2-C4-C5-C6 56°; C4-C5-C6-C7 59°; C5-C6-C7-F8 177° | 2.82 |
| 5 | C1-C2-C4-C5 64°; C2-C4-C5-C6 -175°; C4-C5-C6-C7 -66°; C5-C6-C7-F8 -60° | 5.66 |

### C=C/C(CO)=N/C

| conformer | shape | energy above the lowest (kJ/mol) |
| --- | --- | --- |
| 1 | C1-C2-C3-C4 2°; C2-C3-C4-O5 80°; C3-C4-O5-H13 -50° | 0.00 |
| 2 | C1-C2-C3-C4 4°; C2-C3-C4-O5 -112°; C3-C4-O5-H13 57° | 0.64 |
| 3 | C1-C2-C3-C4 -160°; C2-C3-C4-O5 8°; C3-C4-O5-H13 66° | 5.89 |
| 4 | C1-C2-C3-C4 170°; C2-C3-C4-O5 1°; C3-C4-O5-H13 179° | 6.57 |
| 5 | C1-C2-C3-C4 -174°; C2-C3-C4-O5 117°; C3-C4-O5-H13 -56° | 8.54 |

16
C=C/C(CO)=N/C conformer 1, 0.00 kJ/mol
C -0.8193 -1.9798 -1.3049
C -1.2184 -0.8339 -0.7415
C -0.3788 0.0428 0.0887
C 1.0684 -0.3501 0.2884
O 1.8664 0.0205 -0.8290
N -0.9380 1.1035 0.5357
C -0.1623 2.0493 1.3218
H -1.4945 -2.5587 -1.9170
H 0.1781 -2.3764 -1.1704
H -2.2254 -0.4680 -0.8937
H 1.1358 -1.4238 0.4791
H 1.4937 0.1600 1.1461
H 1.4340 -0.3043 -1.6221
H -0.6517 3.0177 1.2693
H -0.1555 1.7406 2.3687
H 0.8675 2.1606 0.9806

16
C=C/C(CO)=N/C conformer 2, 0.64 kJ/mol
C 1.9067 -0.5698 1.6847
C 0.8407 -1.0690 1.0491
C 0.0408 -0.3950 0.0158
C 0.4516 0.9769 -0.4798
O -0.4730 1.9854 -0.0946
N -1.0051 -1.0222 -0.3749
C -1.8867 -0.4283 -1.3597
H 2.4104 -1.1505 2.4431
H 2.3055 0.4133 1.4808
H 0.4763 -2.0574 1.2981
H 1.4578 1.2242 -0.1437
H 0.4665 0.9861 -1.5676
H -0.5491 1.9694 0.8616
H -2.7511 -0.0140 -0.8405
H -1.4458 0.3701 -1.9577
H -2.2455 -1.2192 -2.0146

16
C=C/C(CO)=N/C conformer 3, 5.89 kJ/mol
C -2.5072 0.0265 -0.6505
C -1.2360 0.1477 -1.0402
C -0.0952 -0.1050 -0.1358
C 1.2501 0.4874 -0.5148
O 1.2185 1.3705 -1.6180
N -0.2725 -0.8072 0.9168
C 0.8700 -1.0314 1.7879
H -3.3186 0.2038 -1.3408
H -2.7440 -0.2605 0.3642
H -0.9962 0.4494 -2.0500
H 1.6834 0.9744 0.3633
H 1.9286 -0.3194 -0.7945
H 0.7116 2.1460 -1.3708
H 0.5769 -1.7056 2.5868
H 1.2170 -0.0986 2.2409
H 1.7136 -1.4780 1.2554

16
C=C/C(CO)=N/C conformer 4, 6.57 kJ/mol
C -2.5021 -0.0826 -0.9068
C -1.5521 -0.6009 -0.1240
C -0.1772 -0.0619 -0.0806
C 0.7595 -0.5712 0.9923
O 0.1145 -1.5381 1.8005
N 0.1863 0.8142 -0.9368
C 1.5391 1.3349 -0.8524
H -3.4976 -0.5008 -0.9184
H -2.2879 0.7650 -1.5421
H -1.7654 -1.4380 0.5224
H 1.6460 -0.9942 0.5087
H 1.0923 0.2819 1.5931
H 0.7436 -1.8467 2.4534
H 1.7246 1.8317 0.1043
H 2.2876 0.5458 -0.9679
H 1.6887 2.0609 -1.6456

### CO[C@@H]1C[C@@H](C(=O)c2cnnnc2)[C@@H](S(=O)(=O)c2ccccc2)C1

| conformer | shape | energy above the lowest (kJ/mol) |
| --- | --- | --- |
| 1 | C1-O2-C3-C4 -79°; C4-C5-C6-O7 12°; C5-C6-C8-C9 -176°; C5-C14-S15-O16 179°; C14-S15-C18-C19 114° | 0.00 |
| 2 | C1-O2-C3-C4 -165°; C4-C5-C6-O7 30°; C5-C6-C8-C9 180°; C5-C14-S15-O16 -64°; C14-S15-C18-C19 88° | 3.31 |
| 3 | C1-O2-C3-C4 -72°; C4-C5-C6-O7 30°; C5-C6-C8-C9 0°; C5-C14-S15-O16 -64°; C14-S15-C18-C19 -93° | 4.02 |
| 4 | C1-O2-C3-C4 -78°; C4-C5-C6-O7 5°; C5-C6-C8-C9 -165°; C5-C14-S15-O16 71°; C14-S15-C18-C19 80° | 5.81 |

### CO[C@@H]1C[C@@H](S(=O)(=O)c2ccccc2)[C@H](C(=O)c2cnnnc2)C1

| conformer | shape | energy above the lowest (kJ/mol) |
| --- | --- | --- |
| 1 | C1-O2-C3-C4 -78°; C4-C5-S6-O7 -60°; C5-S6-C9-C10 80°; C5-C15-C16-O17 141°; C15-C16-C18-C19 156° | 0.00 |
| 2 | C1-O2-C3-C4 -170°; C4-C5-S6-O7 -73°; C5-S6-C9-C10 -108°; C5-C15-C16-O17 -44°; C15-C16-C18-C19 17° | 0.27 |
| 3 | C1-O2-C3-C4 -73°; C4-C5-S6-O7 -67°; C5-S6-C9-C10 -102°; C5-C15-C16-O17 -1°; C15-C16-C18-C19 169° | 1.20 |
| 4 | C1-O2-C3-C4 -167°; C4-C5-S6-O7 50°; C5-S6-C9-C10 -77°; C5-C15-C16-O17 15°; C15-C16-C18-C19 154° | 3.41 |
| 5 | C1-O2-C3-C4 -74°; C4-C5-S6-O7 -178°; C5-S6-C9-C10 101°; C5-C15-C16-O17 10°; C15-C16-C18-C19 157° | 3.50 |

### CO[C@@H]1C[C@H](C(=O)c2cnnnc2)[C@H](S(=O)(=O)c2ccccc2)C1

| conformer | shape | energy above the lowest (kJ/mol) |
| --- | --- | --- |
| 1 | C1-O2-C3-C4 -67°; C4-C5-C6-O7 -12°; C5-C6-C8-C9 177°; C5-C14-S15-O16 -179°; C14-S15-C18-C19 68° | 0.00 |
| 2 | C1-O2-C3-C4 -172°; C4-C5-C6-O7 -12°; C5-C6-C8-C9 178°; C5-C14-S15-O16 -49°; C14-S15-C18-C19 69° | 0.76 |
| 3 | C1-O2-C3-C4 -68°; C4-C5-C6-O7 -6°; C5-C6-C8-C9 165°; C5-C14-S15-O16 -68°; C14-S15-C18-C19 -81° | 3.41 |
| 4 | C1-O2-C3-C4 51°; C4-C5-C6-O7 -11°; C5-C6-C8-C9 176°; C5-C14-S15-O16 -50°; C14-S15-C18-C19 69° | 4.02 |
| 5 | C1-O2-C3-C4 -73°; C4-C5-C6-O7 -30°; C5-C6-C8-C9 0°; C5-C14-S15-O16 -65°; C14-S15-C18-C19 -87° | 4.62 |

### CO[C@H]1C[C@@H](S(=O)(=O)c2ccccc2)[C@H](C(=O)c2cnnnc2)C1

| conformer | shape | energy above the lowest (kJ/mol) |
| --- | --- | --- |
| 1 | C1-O2-C3-C4 71°; C4-C5-S6-O7 59°; C5-S6-C9-C10 72°; C5-C15-C16-O17 -46°; C15-C16-C18-C19 -161° | 0.00 |
| 2 | C1-O2-C3-C4 80°; C4-C5-S6-O7 172°; C5-S6-C9-C10 -90°; C5-C15-C16-O17 -51°; C15-C16-C18-C19 19° | 1.32 |
| 3 | C1-O2-C3-C4 73°; C4-C5-S6-O7 53°; C5-S6-C9-C10 -79°; C5-C15-C16-O17 -106°; C15-C16-C18-C19 7° | 7.13 |
| 4 | C1-O2-C3-C4 71°; C4-C5-S6-O7 48°; C5-S6-C9-C10 -83°; C5-C15-C16-O17 -18°; C15-C16-C18-C19 3° | 7.53 |